Computed tautomeric equilibria (isolated molecules, 298.15 K, ±0.3 to 0.7 kcal/mol):

| tautomer A | tautomer B | ΔH (A to B) (kcal/mol) | ΔG (A to B) (kcal/mol) | B at equilibrium (%) |
| --- | --- | --- | --- | --- |
| CSc1oc(OC(C)=O)cc1N(C)C | C=C(O)Oc1cc(N(C)C)c(SC)o1 | 26.4 | 26.8 | <1 |
| Fc1cc(S)n[nH]1 | Fc1cc(=S)[nH][nH]1 | 10.1 | 10.8 | <1 |
| Fc1cc(S)n[nH]1 | FC1=NN=C(S)C1 | 12.4 | 12.6 | <1 |
| Fc1cc(S)n[nH]1 | FC1=NNC(=S)C1 | 4.0 | 4.3 | <1 |
| Fc1cc(S)n[nH]1 | Fc1cc(S)[nH]n1 | -3.5 | -3.3 | >99 |
| NC(=O)c1cccc(C(=O)CC=O)c1 | N=C(O)c1cccc(C(O)=CC=O)c1 | 8.5 | 9.8 | <1 |
| NC(=O)c1cccc(C(=O)CC=O)c1 | NC(=O)c1cccc(C(O)=CC=O)c1 | -3.1 | -2.2 | 98 |
| NC(=O)c1cccc(C(=O)CC=O)c1 | NC(=O)c1cccc(C(=O)C=CO)c1 | -3.8 | -3.0 | >99 |
| NC(=O)c1cccc(C(=O)CC=O)c1 | N=C(O)c1cccc(C(=O)C=CO)c1 | 8.0 | 9.1 | <1 |
| CC(=O)OC(N)C(=O)NCCc1ccccc1 | C=C(O)OC(=N)C(O)NCCc1ccccc1 | 44.0 | 44.7 | <1 |
| CC(=O)OC(N)C(=O)NCCc1ccccc1 | C=C(O)OC(N)=C(O)NCCc1ccccc1 | 52.4 | 52.2 | <1 |
| CC(=O)OC(N)C(=O)NCCc1ccccc1 | CC(=O)OC(=N)C(O)NCCc1ccccc1 | 24.7 | 24.3 | <1 |
| CC(=O)OC(N)C(=O)NCCc1ccccc1 | CC(=O)OC(N)C(O)=NCCc1ccccc1 | 16.0 | 16.0 | <1 |